Calculated bond dissociation enthalpy by substituent (isolated molecules, 298.15 K, machine-learned potential, ±2 kJ/mol)

{"substituent": "tert-butyl", "molecule": "COC(=O)CC(=O)Nc1cccc(C(C)(C)C)c1", "product": "COC(=O)[CH]C(=O)Nc1cccc(C(C)(C)C)c1 + [H]", "bond_dissociation_enthalpy_kj_per_mol": 384.8}
{"substituent": "methyl", "molecule": "COC(=O)CC(=O)Nc1cccc(C)c1", "product": "COC(=O)[CH]C(=O)Nc1cccc(C)c1 + [H]", "bond_dissociation_enthalpy_kj_per_mol": 385.3}
{"substituent": "vinyl", "molecule": "C=Cc1cccc(NC(=O)CC(=O)OC)c1", "product": "C=Cc1cccc(NC(=O)[CH]C(=O)OC)c1 + [H]", "bond_dissociation_enthalpy_kj_per_mol": 385.4}
{"substituent": "hydroxy", "molecule": "COC(=O)CC(=O)Nc1cccc(O)c1", "product": "COC(=O)[CH]C(=O)Nc1cccc(O)c1 + [H]", "bond_dissociation_enthalpy_kj_per_mol": 385.5}
{"substituent": "mercapto", "molecule": "COC(=O)CC(=O)Nc1cccc(S)c1", "product": "COC(=O)[CH]C(=O)Nc1cccc(S)c1 + [H]", "bond_dissociation_enthalpy_kj_per_mol": 385.6}
{"substituent": "methoxycarbonyl", "molecule": "COC(=O)CC(=O)Nc1cccc(C(=O)OC)c1", "product": "COC(=O)[CH]C(=O)Nc1cccc(C(=O)OC)c1 + [H]", "bond_dissociation_enthalpy_kj_per_mol": 385.9}
{"substituent": "carboxy", "molecule": "COC(=O)CC(=O)Nc1cccc(C(=O)O)c1", "product": "COC(=O)[CH]C(=O)Nc1cccc(C(=O)O)c1 + [H]", "bond_dissociation_enthalpy_kj_per_mol": 386.1}
{"substituent": "carbamoyl", "molecule": "COC(=O)CC(=O)Nc1cccc(C(N)=O)c1", "product": "COC(=O)[CH]C(=O)Nc1cccc(C(N)=O)c1 + [H]", "bond_dissociation_enthalpy_kj_per_mol": 386.1}
{"substituent": "bromo", "molecule": "COC(=O)CC(=O)Nc1cccc(Br)c1", "product": "COC(=O)[CH]C(=O)Nc1cccc(Br)c1 + [H]", "bond_dissociation_enthalpy_kj_per_mol": 386.2}
{"substituent": "cyano", "molecule": "COC(=O)CC(=O)Nc1cccc(C#N)c1", "product": "COC(=O)[CH]C(=O)Nc1cccc(C#N)c1 + [H]", "bond_dissociation_enthalpy_kj_per_mol": 386.5}
{"substituent": "methylsulfonyl", "molecule": "COC(=O)CC(=O)Nc1cccc(S(C)(=O)=O)c1", "product": "COC(=O)[CH]C(=O)Nc1cccc(S(C)(=O)=O)c1 + [H]", "bond_dissociation_enthalpy_kj_per_mol": 386.6}
{"substituent": "formyl", "molecule": "COC(=O)CC(=O)Nc1cccc(C=O)c1", "product": "COC(=O)[CH]C(=O)Nc1cccc(C=O)c1 + [H]", "bond_dissociation_enthalpy_kj_per_mol": 387.8}

{"substituent": "2-thienyl", "molecule": "CC(=O)COC(=O)OCc1cccs1", "product": "CC(=O)COC(=O)O[CH]c1cccs1 + [H]", "bond_dissociation_enthalpy_kj_per_mol": 360.5}
{"substituent": "4-methylphenyl", "molecule": "CC(=O)COC(=O)OCc1ccc(C)cc1", "product": "CC(=O)COC(=O)O[CH]c1ccc(C)cc1 + [H]", "bond_dissociation_enthalpy_kj_per_mol": 381.3}
{"substituent": "trimethylsilyl", "molecule": "CC(=O)COC(=O)OC[Si](C)(C)C", "product": "CC(=O)COC(=O)O[CH][Si](C)(C)C + [H]", "bond_dissociation_enthalpy_kj_per_mol": 397.0}
{"substituent": "methyl", "molecule": "CCOC(=O)OCC(C)=O", "product": "C[CH]OC(=O)OCC(C)=O + [H]", "bond_dissociation_enthalpy_kj_per_mol": 412.4}
{"substituent": "ethyl", "molecule": "CCCOC(=O)OCC(C)=O", "product": "CC[CH]OC(=O)OCC(C)=O + [H]", "bond_dissociation_enthalpy_kj_per_mol": 414.0}
{"substituent": "H", "molecule": "COC(=O)OCC(C)=O", "product": "[CH2]OC(=O)OCC(C)=O + [H]", "bond_dissociation_enthalpy_kj_per_mol": 418.6}
{"substituent": "phenoxy", "molecule": "CC(=O)COC(=O)OCOc1ccccc1", "product": "CC(=O)COC(=O)O[CH]Oc1ccccc1 + [H]", "bond_dissociation_enthalpy_kj_per_mol": 420.0}

{"substituent": "amino", "molecule": "NCc1cccc(OP(=O)(O)O)c1", "product": "NCc1[c]c(OP(=O)(O)O)ccc1 + [H]", "bond_dissociation_enthalpy_kj_per_mol": 478.3}
{"substituent": "vinyl", "molecule": "C=CCc1cccc(OP(=O)(O)O)c1", "product": "C=CCc1[c]c(OP(=O)(O)O)ccc1 + [H]", "bond_dissociation_enthalpy_kj_per_mol": 478.6}
{"substituent": "trifluoromethyl", "molecule": "O=P(O)(O)Oc1cccc(CC(F)(F)F)c1", "product": "O=P(O)(O)Oc1[c]c(CC(F)(F)F)ccc1 + [H]", "bond_dissociation_enthalpy_kj_per_mol": 479.8}
{"substituent": "H", "molecule": "Cc1cccc(OP(=O)(O)O)c1", "product": "Cc1[c]c(OP(=O)(O)O)ccc1 + [H]", "bond_dissociation_enthalpy_kj_per_mol": 480.0}
{"substituent": "hydroxymethyl", "molecule": "O=P(O)(O)Oc1cccc(CCO)c1", "product": "O=P(O)(O)Oc1[c]c(CCO)ccc1 + [H]", "bond_dissociation_enthalpy_kj_per_mol": 481.3}
{"substituent": "bromo", "molecule": "O=P(O)(O)Oc1cccc(CBr)c1", "product": "O=P(O)(O)Oc1[c]c(CBr)ccc1 + [H]", "bond_dissociation_enthalpy_kj_per_mol": 481.3}
{"substituent": "chloro", "molecule": "O=P(O)(O)Oc1cccc(CCl)c1", "product": "O=P(O)(O)Oc1[c]c(CCl)ccc1 + [H]", "bond_dissociation_enthalpy_kj_per_mol": 481.4}